Conformers (calculated, isolated molecules, atoms numbered as in the SMILES, hydrogens last, ±0.1 kcal/mol)

**C=C[C@@H](C=O)N/C=C/[C@H]1CO1**

conformer: shape, energy above the lowest (kcal/mol)
- 1: C1-C2-C3-C4 96°; C2-C3-C4-O5 129°; C2-C3-N6-C7 83°; C3-N6-C7-C8 -15°; C7-C8-C9-C10 -73°, 0.00
- 2: C1-C2-C3-C4 110°; C2-C3-C4-O5 130°; C2-C3-N6-C7 77°; C3-N6-C7-C8 151°; C7-C8-C9-C10 -67°, 1.58
- 3: C1-C2-C3-C4 -116°; C2-C3-C4-O5 132°; C2-C3-N6-C7 82°; C3-N6-C7-C8 152°; C7-C8-C9-C10 -70°, 1.86
- 4: C1-C2-C3-C4 128°; C2-C3-C4-O5 -5°; C2-C3-N6-C7 74°; C3-N6-C7-C8 -145°; C7-C8-C9-C10 155°, 3.79

**O=CC/C(O)=C/OC(F)(F)F**

- 1: O1-C2-C3-C4 137°; C2-C3-C4-O5 67°; C3-C4-O5-H15 -178°; C4-C6-O7-C8 179°; C6-O7-C8-F9 60°, 0.00
- 2: O1-C2-C3-C4 146°; C2-C3-C4-O5 -64°; C3-C4-O5-H15 178°; C4-C6-O7-C8 179°; C6-O7-C8-F9 60°, 0.00
- 3: O1-C2-C3-C4 -1°; C2-C3-C4-O5 -179°; C3-C4-O5-H15 -180°; C4-C6-O7-C8 -178°; C6-O7-C8-F9 180°, 0.28
- 4: O1-C2-C3-C4 -21°; C2-C3-C4-O5 51°; C3-C4-O5-H15 -37°; C4-C6-O7-C8 154°; C6-O7-C8-F9 60°; hydrogen bond O5-H···O1 1.95 Å, 1.23
- 5: O1-C2-C3-C4 15°; C2-C3-C4-O5 -52°; C3-C4-O5-H15 44°; C4-C6-O7-C8 6°; C6-O7-C8-F9 57°; hydrogen bond O5-H···O1 1.95 Å, 4.53

**O=CC/C(O)=C\OC(F)(F)F**

- 1: O1-C2-C3-C4 11°; C2-C3-C4-O5 -50°; C3-C4-O5-H15 45°; C4-C6-O7-C8 173°; C6-O7-C8-F9 -179°; hydrogen bond O5-H···O1 1.97 Å, 0.00
- 2: O1-C2-C3-C4 -140°; C2-C3-C4-O5 68°; C3-C4-O5-H15 -177°; C4-C6-O7-C8 108°; C6-O7-C8-F9 -65°, 1.78
- 3: O1-C2-C3-C4 138°; C2-C3-C4-O5 -68°; C3-C4-O5-H15 179°; C4-C6-O7-C8 117°; C6-O7-C8-F9 176°, 2.07
- 4: O1-C2-C3-C4 5°; C2-C3-C4-O5 75°; C3-C4-O5-H15 -172°; C4-C6-O7-C8 109°; C6-O7-C8-F9 55°, 2.08
- 5: O1-C2-C3-C4 146°; C2-C3-C4-O5 70°; C3-C4-O5-H15 -176°; C4-C6-O7-C8 -118°; C6-O7-C8-F9 64°, 2.39